Enthalpies of isomers of C3H2N2, computed (gas phase, 298.15 K, ±1 kJ/mol):

isomer	enthalpy above the lowest of these (kJ/mol)
C#CC=[N+]=[N-]	97
N#C[C@H]1C=N1	0